## Geometry, calculated (gas phase, Å, at the energy minimum)

35
C11H20N4
N -2.1183 1.5568 1.5841
H 1.4459 -2.4883 0.3267
C 0.2179 1.6773 -0.4715
H 1.1009 2.2997 -0.2736
H 2.4084 0.3936 0.1215
H -0.2365 -1.9657 1.8178
C -2.2286 0.5385 0.5408
H 2.2861 1.2951 -2.1411
N 0.1920 1.3181 -1.8971
C -0.2029 2.2917 -2.7285
H -1.9727 -1.6950 1.9455
H -0.6574 2.2696 -0.2322
N -0.5761 3.1082 -3.4676
H -2.8680 2.2288 1.4920
H -0.8275 -0.5556 2.6715
C 0.3090 0.4172 0.3897
C -1.2686 -1.3750 -0.6519
C -1.0083 -1.2007 1.8109
N 1.6459 -0.5650 -1.5255
H 3.0630 -2.5698 2.1337
H -2.3271 1.0449 -0.4208
C 1.4360 0.6213 -2.2972
H -0.5316 -2.1777 -0.6762
H -2.2419 -1.8492 -0.5129
H 0.9630 -1.2633 -1.7830
H 3.3645 -0.7550 1.9649
H 1.3640 0.3777 -3.3539
H 0.5197 0.7816 1.3984
H -2.2239 1.1374 2.4980
C 1.5979 -0.3163 -0.0794
H -3.1190 -0.0926 0.6504
C 2.8375 -1.6401 1.6324
H -1.2760 -0.8666 -1.6149
C -1.0125 -0.4010 0.5020
C 1.9449 -1.5804 0.6471

Structure: C=C[C@H]1NCN(C#N)C[C@H]1C(C)(C)CN

19
C9H8N2
H 0.5921 -2.2683 -1.7118
H 0.7331 -3.6594 1.0523
C 0.1984 2.1544 -0.1119
C -0.2306 -0.4663 0.1415
N 0.8800 -0.0172 -0.4503
C 0.8328 -2.7974 0.4113
C -0.3911 -1.9306 0.2316
C 0.4955 3.5436 -0.2923
N 1.1002 1.2837 -0.5808
C -1.2010 0.4033 0.6508
H -0.4755 -3.6556 -1.1637
C -0.9831 1.7522 0.5224
H -2.0895 0.0130 1.1264
H -1.6826 2.4897 0.8864
C 0.1190 -2.7955 -0.8978
H -1.2964 -2.2550 0.7238
H 1.7742 -2.2721 0.4560
C 0.7092 4.7222 -0.4308
H 0.9152 5.7552 -0.5628

Structure: C#Cc1ccc(C2CC2)nn1

16
C6H9N
H -0.8266 -1.6027 -0.3926
C 0.4945 0.6200 0.7120
N 1.1604 1.1891 -2.9112
H -0.0785 -2.8196 0.6371
C -0.7234 1.1434 0.0287
H -0.5840 -0.7618 1.9665
H -1.7490 1.8202 -1.6908
H 1.1408 -1.0484 1.8910
C 0.2731 1.3068 -2.1754
H 0.9105 -1.8675 -0.4694
C 0.2722 -0.7819 1.2880
H -1.6087 1.2733 0.6408
C 0.0555 -1.8292 0.2056
H 1.3357 0.6043 0.0175
H 0.7534 1.3045 1.5230
C -0.8260 1.4495 -1.2707

Structure: CCC/C=C\C#N

32
C10H12F2N4O3S
H 1.7864 -1.7497 -0.3163
H 2.3407 0.4137 -0.1413
C 1.0625 -2.1255 0.4136
C 1.4290 -4.7467 0.7178
O 1.2907 0.3274 -1.8629
H -1.7123 -0.1887 -0.2025
N -2.1143 3.5673 -2.3675
N -0.2652 2.9070 -1.2647
H -2.6507 1.6838 -3.1511
O -0.8642 -0.5278 -2.7492
C -0.6334 -0.3465 -0.1624
F -2.2762 0.9122 1.6930
O 1.2625 -1.4843 1.6645
F -0.6742 1.3271 3.1101
H 1.3653 0.2507 2.6048
C -0.8167 1.8514 -1.8676
S -0.1378 0.2400 -1.7836
H 0.0751 1.5130 0.7255
H -0.9240 4.8246 -1.2889
H -1.0432 -2.2825 0.6603
C 1.2825 -3.5578 0.5947
C -1.0696 0.4643 2.1413
N -1.0815 3.8811 -1.5988
N 2.3919 0.5100 0.8627
C 1.2858 -0.0508 1.5627
H -0.5470 -2.3323 -1.0272
H 1.5707 -5.7926 0.8321
H -1.2187 -0.5136 2.5982
C -0.3563 -1.8510 -0.0688
C -0.0559 0.4683 1.0111
H 3.2669 0.1498 1.2128
C -1.9688 2.2583 -2.5526

Structure: C#C[C@H]1C[C@H](S(=O)(=O)c2cn[nH]n2)[C@@H](C(F)F)[C@H](N)O1

32
C10H12F2N4O3S
N -4.0491 2.1725 0.9659
N -3.0799 2.8881 1.5165
C 0.3477 0.3309 0.6556
F 0.3429 2.7411 -0.8464
H -0.5323 -1.6024 -1.2638
H -1.0509 0.6415 -0.9686
O -0.6698 -0.3876 2.9542
S -1.0565 -0.2845 1.5829
H 0.0808 -1.6401 -3.4395
F 2.0684 1.5016 -1.3522
H 1.0325 -0.3330 -3.3397
N -1.9626 2.2594 1.8079
H 2.4673 0.0673 0.7065
H 4.7677 -3.6640 0.7684
C 1.5846 -0.5150 0.9655
N 0.1694 -0.7370 -2.9950
C 3.8673 -3.1333 0.5824
C -2.2219 1.0139 1.4083
O 1.5180 -1.4772 -1.2441
C -3.5169 0.9552 0.8803
H -3.1907 3.8704 1.6993
H 0.4798 1.7052 -2.5344
C 0.7187 1.5941 -1.4799
H 0.7568 -2.4335 0.4148
O -1.6383 -1.4113 0.9083
C 2.8438 -2.5395 0.3602
H 1.6233 -0.7453 2.0293
C 0.2549 -0.9127 -1.5767
H 0.4813 1.3343 1.0648
H -4.0544 0.1205 0.4710
C 1.6061 -1.7968 0.1401
C 0.0118 0.4171 -0.8419

Structure: C#C[C@H]1C[C@H](S(=O)(=O)c2cn[nH]n2)[C@@H](C(F)F)[C@@H](N)O1